Tautomeric equilibria (calculated, isolated molecules, 298.15 K, from a machine-learned potential, ±0.3 kcal/mol)

| tautomer A | tautomer B | ΔH (A to B) (kcal/mol) | ΔG (A to B) (kcal/mol) |
| --- | --- | --- | --- |
| Oc1cc(F)n[nH]1 | Oc1cc(F)[nH]n1 | -0.3 | -0.1 |
| O=C1CC(F)=NN1 | Oc1cc(F)[nH]n1 | 2.7 | 3.4 |
| OC1=NN=C(F)C1 | Oc1cc(F)[nH]n1 | -10.6 | -10.7 |
| O=c1cc(F)[nH][nH]1 | Oc1cc(F)[nH]n1 | -4.2 | -4.5 |
| C=C(C)C=C(O)Cl | C=C(C)CC(=O)Cl | -16.3 | -16.3 |
| C#CN1CC(N)C=C1O | C#CN1CC(N)CC1=O | -22.8 | -22.5 |
| FC(F)N=c1[nH]nns1 | FC(F)Nc1nnns1 | -5.2 | -5.2 |
| FC(F)N=c1nn[nH]s1 | FC(F)Nc1nnns1 | -17.7 | -17.6 |